# Computed binding of pairs of molecules (gas phase, best geometry found, against the relaxed molecules far apart, from a machine-learned potential, ±0.1 kcal/mol)

pair: energy gained on contact (kcal/mol); closest contact
C=NC(=O)CCl with formamide, NC=O: 8.7; O···H 1.96 Å

16
C=NC(=O)CCl and NC=O, energy gained on contact 8.7 kcal/mol
C -2.6210 0.8833 -1.9376
N -1.8881 -0.1358 -1.7643
C -0.8752 -0.1257 -0.8071
O -1.0987 -0.3019 0.3710
C 0.5194 0.0181 -1.3679
Cl 0.7003 1.6898 -1.9683
H -2.4881 1.8073 -1.3780
H -3.4141 0.8355 -2.6743
H 0.6632 -0.6480 -2.2129
H 1.2598 -0.1489 -0.5910
N 0.8716 -0.6270 2.5689
C 2.1693 -0.6627 2.2189
O 2.5845 -0.5722 1.0779
H 0.1591 -0.5169 1.8583
H 0.6098 -0.7108 3.5317
H 2.8482 -0.7841 3.0746